## Reaction energies, calculated (gas phase, 298.15 K, from a machine-learned potential, ±0.02 eV)

| reaction | heat of reaction (eV) | ΔG (eV) |
| --- | --- | --- |
| CC(N)CCBr ⇌ C=CC(C)N + Br | 0.771 | 0.310 |
| CC(N)CCBr + C ⇌ CBr + CCC(C)N | 0.219 | 0.165 |